Computed reaction energies (isolated molecules, 298.15 K, ±3 kJ/mol)

reaction,type,reaction enthalpy (kJ/mol)
CN(C)C1CC(Cl)C1 + ClCl = CN(C)C1(Cl)CC(Cl)C1 + Cl,chlorination of a saturated carbon,-153
CN(C)C1CC(F)CCC1NN + ClCl = CN(C)C1C(NN)CCC(F)C1Cl + Cl,chlorination of a saturated carbon,-118